Electron affinities of radicals, calculated (gas phase, 298.15 K, ±2 kJ/mol)

| radical | anion | electron affinity (kJ/mol) |
| --- | --- | --- |
| [C]#CCCCCCC(N)=O | [C-]#CCCCCCC(N)=O | 343 |
| C#CCCCC[CH]C(N)=O | C#CCCCC[CH-]C(N)=O | 147 |
| C#CCCCCCC([NH])=O | C#CCCCCCC([NH-])=O | 281 |
| [C]#CCC#CC | [C-]#CCC#CC | 286 |
| C=C(C)N(C([O])=O)[N+](=O)[O-] | C=C(C)N(C(=O)[O-])[N+](=O)[O-] | 418 |
| [CH2]C(=O)c1cccnc1C(=O)N=[N+]=[N-] | [CH2-]C(=O)c1cccnc1C(=O)N=[N+]=[N-] | 263 |
| [CH2]S(=O)(=O)c1c(SCSC)cn(C=O)c1F | [CH2-]S(=O)(=O)c1c(SCSC)cn(C=O)c1F | 273 |
| CC(C[N+](=O)[O-])c1nccc(Br)c1[NH] | CC(C[N+](=O)[O-])c1nccc(Br)c1[NH-] | 261 |